# Computed geometry and vibrations (isolated molecules, Å, at the energy minimum)

## C#C[C@@H]1CCO[C@@H]([C@@H](C)c2cc3c[nH]nc3cc2C=C)C1, C18H20N2O

41
C18H20N2O
H -1.5560 3.1724 1.6920
O -0.2737 1.7052 1.1826
H -1.0950 2.4051 -2.4946
C -2.5935 -2.7783 2.0331
H -3.7823 -4.4671 1.6199
H -1.9738 3.9377 -0.6656
C 0.1334 1.2468 -1.1570
H -0.0705 3.7402 0.9071
H 0.9109 0.9836 -1.8754
C 1.7026 -2.2247 -2.6933
N -2.9885 -3.8965 1.3916
C 0.4329 3.6233 -1.7941
H 2.5741 -0.6521 2.3788
H 1.4932 2.1438 0.2387
H -3.1288 -2.3935 2.8822
H 2.5711 -2.1832 -3.3344
H 2.6795 1.0938 2.1114
H 1.2337 0.4010 2.8376
C -0.5568 -1.2630 1.4892
C 0.7295 1.3525 0.2382
C -0.8488 2.9679 0.8906
C -0.5509 2.5610 -1.5614
C 1.8064 -2.0272 -1.3765
C -1.4558 -2.3465 1.3574
C 0.6724 -2.1283 -0.4355
C -1.5422 2.9581 -0.4589
C -0.1933 -3.1890 -0.5737
H -0.0295 -3.9391 -1.3343
H -0.6129 0.4497 -1.1583
C -1.2783 -3.3043 0.3216
C 0.4899 -1.1447 0.6092
H -2.3486 2.2231 -0.4364
C 1.4078 0.0596 0.7005
H 2.2314 -0.0792 -0.0007
C 1.2479 4.4950 -1.9705
H 1.9608 5.2631 -2.1400
H -0.7082 -0.5137 2.2521
H 0.7452 -2.4261 -3.1553
C 2.0086 0.2340 2.0935
N -2.2260 -4.2599 0.3505
H 2.7818 -1.8006 -0.9620

Vibrational wavenumbers, cm⁻¹: 24, 37, 43, 81, 92, 105, 126, 139, 174, 200, 208, 226, 235, 256, 280, 319, 327, 344, 378, 382, 420, 443, 472, 489, 512, 538, 564, 568, 603, 608, 643, 648, 668, 676, 709, 730, 739, 767, 776, 787, 813, 840, 850, 891, 894, 898, 934, 936, 952, 959, 984, 1007, 1020, 1032, 1050, 1059, 1070, 1096, 1109, 1124, 1138, 1140, 1159, 1189, 1207, 1227, 1250, 1263, 1266, 1272, 1301, 1315, 1324, 1330, 1351, 1356, 1359, 1379, 1384, 1396, 1406, 1415, 1422, 1430, 1452, 1471, 1484, 1494, 1500, 1508, 1509, 1512, 1535, 1580, 1671, 1682, 2165, 2968, 3000, 3039, 3042, 3045, 3058, 3073, 3099, 3101, 3106, 3111, 3137, 3144, 3156, 3201, 3208, 3239, 3272, 3461, 3669
Zero-point energy: 9.350 eV
Entropy at 298.15 K (vibrations below 60 cm^-1 counted as 60): 579.8 J/(mol K)
Rotational constants (GHz): 0.506, 0.204, 0.181

## C#C[C@@H]1CCO[C@@H]([C@H](C)c2cc3c[nH]nc3cc2C=C)C1, C18H20N2O

41
C18H20N2O
C -2.5642 2.5719 -2.4905
C -1.7234 2.1952 -1.4481
H -2.4723 0.2244 2.2573
C 1.3767 2.1099 1.4906
C -1.9166 -0.6047 1.8233
H 0.9891 3.9920 -0.3411
C 1.7199 3.1824 2.2095
C 0.3175 2.1282 0.4611
H 2.5247 3.1348 2.9288
H 3.4724 -1.5642 0.3010
C 0.6345 -3.0208 -1.0339
H 1.8946 1.1724 1.6427
C -0.5502 -0.1284 1.3315
H 1.1997 4.1251 2.1012
C -0.2482 -1.8575 -0.5552
H -2.4529 4.3070 -3.6805
C 2.0987 -2.5618 -1.0370
H -2.3818 0.3072 -0.6178
C -1.6450 1.0965 -0.5598
O 1.6053 -0.8959 0.6524
H 2.4087 -2.7458 1.0867
H 2.2219 -1.7950 -1.8034
N -0.9965 4.2029 -2.2853
H -2.5234 -1.0307 1.0256
C -0.6397 1.0451 0.3726
N -2.0808 3.7513 -2.9318
H 0.2047 -2.1187 1.5224
H -1.2827 -2.1908 -0.4664
H 2.7610 -3.3950 -1.2732
H -1.7929 -1.3736 2.5861
H -3.4299 2.1140 -2.9340
H 0.1742 -6.0198 1.1430
C 0.4522 -4.2057 -0.1894
C 0.2506 -1.3134 0.7753
C 2.4639 -1.9722 0.3117
C 0.3059 -5.1680 0.5230
H 0.0045 0.2028 2.2106
H 0.3415 -3.2904 -2.0502
C 0.2546 3.2014 -0.3962
H -0.2056 -1.0588 -1.2969
C -0.7709 3.2467 -1.3659

Vibrational wavenumbers, cm⁻¹: 25, 39, 54, 80, 92, 117, 132, 144, 188, 195, 210, 232, 240, 262, 285, 318, 328, 345, 376, 388, 425, 448, 467, 506, 514, 524, 544, 566, 600, 622, 645, 649, 663, 674, 694, 728, 739, 770, 775, 788, 813, 843, 851, 888, 890, 897, 936, 938, 953, 957, 983, 1004, 1031, 1044, 1055, 1065, 1070, 1096, 1107, 1118, 1134, 1142, 1169, 1197, 1209, 1221, 1245, 1264, 1267, 1273, 1304, 1311, 1324, 1334, 1343, 1356, 1360, 1378, 1386, 1396, 1408, 1417, 1426, 1433, 1454, 1474, 1486, 1497, 1503, 1508, 1512, 1515, 1536, 1580, 1670, 1684, 2166, 2973, 3001, 3041, 3044, 3049, 3058, 3062, 3102, 3106, 3109, 3114, 3126, 3143, 3188, 3189, 3202, 3236, 3269, 3459, 3669
Zero-point energy: 9.358 eV
Entropy at 298.15 K (vibrations below 60 cm^-1 counted as 60): 577.5 J/(mol K)
Rotational constants (GHz): 0.518, 0.196, 0.172

## C#C[C@@H]1CCO[C@H]([C@H](C)c2cc3c[nH]nc3cc2C=C)C1, C18H20N2O

41
C18H20N2O
C -0.5976 -0.5990 1.5104
H 2.1669 2.6036 2.0243
C 0.1875 -2.2354 3.1942
H -1.5852 1.7480 0.4655
H -3.5502 1.1125 -0.8726
H -0.4511 3.4504 0.6898
O -1.7452 -1.4065 -0.4628
H -2.1558 -3.3704 -0.6253
H -2.5123 0.4164 -2.1127
C -2.5651 1.1763 -1.3370
H -2.4669 2.1543 -1.8061
C -0.0772 1.0940 -0.8861
C -1.6754 -0.3370 0.4693
H 4.3337 -0.0178 -3.9853
C 0.2889 0.2764 -1.9258
H 2.0575 -1.0750 -4.1344
C -1.4683 0.9744 -0.2939
H -0.0681 -3.1921 0.6848
N 3.5601 0.2268 -3.3941
N 3.7486 1.1739 -2.4641
H 0.3737 -0.6507 1.0145
C -0.8660 -1.9246 2.2304
C 1.2359 3.1331 1.8721
H -1.8107 -1.8351 2.7780
H 0.9265 3.8355 2.6324
C 1.6095 0.3433 -2.4279
C 2.1651 2.0971 -0.7993
H 1.8524 -2.7201 4.6548
H 2.8638 2.8138 -0.3918
C 1.0763 -2.4930 3.9674
H -0.5617 0.2241 2.2260
H -2.6507 -0.2686 0.9783
H -0.4185 -0.4330 -2.3299
C 0.4890 2.9193 0.7861
C 2.5478 1.2490 -1.8608
C 0.8784 2.0195 -0.3191
C -2.0723 -2.6309 0.1684
C -1.0238 -3.0351 1.1878
C 2.3225 -0.3070 -3.4307
H -3.0521 -2.5389 0.6570
H -1.3101 -3.9715 1.6683

Vibrational wavenumbers, cm⁻¹: 18, 30, 52, 88, 90, 110, 122, 135, 171, 183, 208, 230, 236, 255, 278, 317, 325, 342, 381, 384, 419, 442, 459, 488, 504, 521, 539, 565, 594, 605, 617, 646, 647, 677, 701, 730, 738, 766, 777, 788, 823, 843, 867, 892, 895, 901, 938, 952, 953, 976, 978, 1016, 1020, 1037, 1058, 1061, 1070, 1107, 1111, 1132, 1142, 1147, 1173, 1199, 1208, 1212, 1256, 1268, 1270, 1286, 1294, 1313, 1323, 1328, 1338, 1350, 1361, 1379, 1386, 1395, 1405, 1414, 1418, 1428, 1452, 1475, 1489, 1495, 1500, 1506, 1508, 1512, 1535, 1580, 1672, 1683, 2171, 2936, 2974, 3011, 3038, 3045, 3048, 3073, 3098, 3100, 3106, 3110, 3137, 3143, 3153, 3202, 3206, 3239, 3272, 3463, 3668
Zero-point energy: 9.342 eV
Entropy at 298.15 K (vibrations below 60 cm^-1 counted as 60): 581.4 J/(mol K)
Rotational constants (GHz): 0.402, 0.212, 0.206